## Electron affinities of radicals (calculated, isolated molecules, 298.15 K, ±0.03 eV)

radical: anion; electron affinity (eV)
O=C(OC1CCCN(C(F)F)CC1)[C]1CCCN1: O=C(OC1CCCN(C(F)F)CC1)[C-]1CCCN1; 1.066
O=C(OC1CCCN(C(F)F)CC1)C1CCC[N]1: O=C(OC1CCCN(C(F)F)CC1)C1CCC[N-]1; 1.284
COC(=O)[C]1CCN(N(C)C)C1: COC(=O)[C-]1CCN(N(C)C)C1; 1.481
C=C(C)C(=C)C=CB([O])O: C=C(C)C(=C)C=CB([O-])O; 3.189